Conformers, calculated (gas phase, atoms numbered as in the SMILES, hydrogens last, machine-learned potential, ±0.4 kJ/mol):

COc1cccc(F)c1CC(=O)[C@H]1CCC[C@@H]2CCCCN[C@@H]21:

conformer: shape | energy above the lowest (kJ/mol)
1: C1-O2-C3-C4 3°; C7-C9-C10-C11 -104°; C9-C10-C11-O12 -137°; C10-C11-C13-C14 138°; C11 on C13 axial; C18 on C17 equatorial; N22 on C23 axial | 0.0
2: C1-O2-C3-C4 -2°; C7-C9-C10-C11 -84°; C9-C10-C11-O12 122°; C10-C11-C13-C14 161°; C11 on C13 axial; C18 on C17 equatorial; N22 on C23 axial | 3.4
3: C1-O2-C3-C4 -6°; C7-C9-C10-C11 103°; C9-C10-C11-O12 0°; C10-C11-C13-C14 -170°; C11 on C13 axial; C18 on C17 equatorial; N22 on C23 axial | 3.4
4: C1-O2-C3-C4 -4°; C7-C9-C10-C11 97°; C9-C10-C11-O12 9°; C10-C11-C13-C14 77°; C11 on C13 axial; C18 on C17 equatorial; N22 on C23 axial | 4.9
5: C1-O2-C3-C4 2°; C7-C9-C10-C11 -113°; C9-C10-C11-O12 23°; C10-C11-C13-C14 -40° | 8.8

COc1cccc(F)c1Nc1ccc2nnoc2c1:

1: C1-O2-C3-C4 0°; C7-C9-N10-C11 -63°; C9-N10-C11-C12 -176° | 0.0
2: C1-O2-C3-C4 2°; C7-C9-N10-C11 -119°; C9-N10-C11-C12 178° | 2.1
3: C1-O2-C3-C4 0°; C7-C9-N10-C11 -58°; C9-N10-C11-C12 -2° | 3.0
4: C1-O2-C3-C4 1°; C7-C9-N10-C11 -122°; C9-N10-C11-C12 3° | 5.7

COc1cccc(N([C@H](C)n2ncnn2)S(=O)(=O)[C@H]2CN2)c1C:

1: C1-O2-C3-C4 0°; C6-C7-N8-C9 85°; C7-N8-C9-C10 22°; N8-C9-N11-N12 -158°; C7-N8-S16-O17 -45° | 0.0
2: C1-O2-C3-C4 1°; C6-C7-N8-C9 77°; C7-N8-C9-C10 56°; N8-C9-N11-N12 104°; C7-N8-S16-O17 -152° | 1.3
3: C1-O2-C3-C4 1°; C6-C7-N8-C9 80°; C7-N8-C9-C10 64°; N8-C9-N11-N12 102°; C7-N8-S16-O17 40° | 8.9
4: C1-O2-C3-C4 1°; C6-C7-N8-C9 -70°; C7-N8-C9-C10 -123°; N8-C9-N11-N12 -69°; C7-N8-S16-O17 167° | 10.6
5: C1-O2-C3-C4 1°; C6-C7-N8-C9 85°; C7-N8-C9-C10 -92°; N8-C9-N11-N12 141°; C7-N8-S16-O17 176° | 16.0

COc1cccc(/N=C/[C@H]2C[C@@]34CCCC[C@@H]3CC[C@H]4CN2)c1:

1: C1-O2-C3-C4 -179°; C6-C7-N8-C9 -47°; N8-C9-C10-C11 -138°; C9 on C10 equatorial; C13 on C12 axial; C17 on C12 equatorial; C19 on C20 axial; C11 on C12 equatorial; C20 on C12 axial; C18 on C17 equatorial | 0.0
2: C1-O2-C3-C4 178°; C6-C7-N8-C9 49°; N8-C9-C10-C11 -135°; C9 on C10 equatorial; C13 on C12 axial; C17 on C12 equatorial; C19 on C20 axial; C11 on C12 equatorial; C20 on C12 axial; C18 on C17 equatorial | 0.1
3: C1-O2-C3-C4 -178°; C6-C7-N8-C9 -46°; N8-C9-C10-C11 116°; C9 on C10 equatorial; C13 on C12 axial; C17 on C12 equatorial; C19 on C20 axial; C11 on C12 equatorial; C20 on C12 axial; C18 on C17 equatorial | 0.4
4: C1-O2-C3-C4 0°; C6-C7-N8-C9 -47°; N8-C9-C10-C11 -138°; C9 on C10 equatorial; C13 on C12 axial; C17 on C12 equatorial; C19 on C20 axial; C11 on C12 equatorial; C20 on C12 axial; C18 on C17 equatorial | 1.4
5: C1-O2-C3-C4 0°; C6-C7-N8-C9 -43°; N8-C9-C10-C11 130°; C9 on C10 equatorial; C13 on C12 axial; C17 on C12 equatorial; C19 on C20 axial; C11 on C12 equatorial; C20 on C12 axial; C18 on C17 equatorial | 2.3

COc1cccc(/N=C/c2noc(B(O)O)n2)c1:

1: C1-O2-C3-C4 178°; C6-C7-N8-C9 41°; N8-C9-C10-N11 180°; O12-C13-B14-O15 0°; C13-B14-O15-H26 -180° | 0.0
2: C1-O2-C3-C4 -179°; C6-C7-N8-C9 -143°; N8-C9-C10-N11 179°; O12-C13-B14-O15 0°; C13-B14-O15-H26 0° | 5.5
3: C1-O2-C3-C4 179°; C6-C7-N8-C9 41°; N8-C9-C10-N11 -1°; O12-C13-B14-O15 -179°; C13-B14-O15-H26 0° | 9.6
4: C1-O2-C3-C4 1°; C6-C7-N8-C9 41°; N8-C9-C10-N11 1°; O12-C13-B14-O15 -179°; C13-B14-O15-H26 0° | 11.6
5: C1-O2-C3-C4 179°; C6-C7-N8-C9 42°; N8-C9-C10-N11 179°; O12-C13-B14-O15 176°; C13-B14-O15-H26 179° | 26.5

COc1cccc(/N=C\c2noc(B(O)O)n2)c1:

1: C1-O2-C3-C4 179°; C6-C7-N8-C9 -87°; N8-C9-C10-N11 178°; O12-C13-B14-O15 -178°; C13-B14-O15-H26 0° | 0.0
2: C1-O2-C3-C4 180°; C6-C7-N8-C9 74°; N8-C9-C10-N11 -168°; O12-C13-B14-O15 177°; C13-B14-O15-H26 -1° | 4.6
3: C1-O2-C3-C4 0°; C6-C7-N8-C9 -110°; N8-C9-C10-N11 -166°; O12-C13-B14-O15 178°; C13-B14-O15-H26 0° | 5.0
4: C1-O2-C3-C4 -179°; C6-C7-N8-C9 -66°; N8-C9-C10-N11 157°; O12-C13-B14-O15 175°; C13-B14-O15-H26 179° | 27.9
5: C1-O2-C3-C4 179°; C6-C7-N8-C9 -118°; N8-C9-C10-N11 -163°; O12-C13-B14-O15 0°; C13-B14-O15-H26 -180° | 28.6